# Isomers (calculated, isolated molecules, 298.15 K, from a machine-learned potential, ±0.9 kJ/mol)

## C8H15NO

isomer	enthalpy above the lowest of these (kJ/mol)
C1C[C@H]2CCO[C@H]2CCN1	0
C1C[C@H]2CCO[C@@H]2CCN1	1

## C10H22O2Si2

isomer	enthalpy above the lowest of these (kJ/mol)
C[Si](C)(C)[C@H]1COC(=O)[C@@H]1[Si](C)(C)C	0
C[Si](C)(C)[C@H]1C(=O)OC[C@H]1[Si](C)(C)C	17

## C4H7NO5S

isomer	enthalpy above the lowest of these (kJ/mol)
C[S@](=O)C[C@H](C(=O)O)[N+](=O)[O-]	0
C[S@](=O)C[C@@H](C(=O)O)[N+](=O)[O-]	0